**Effects of one substituent (calculated, gas phase, 298.15 K, from a machine-learned potential, ±2 kJ/mol)**

**Bond dissociation enthalpy**

substituent: molecule; product; bond dissociation enthalpy (kJ/mol)
4-(trifluoromethyl)phenyl: COC(=O)C1C=C1c1ccc(C(F)(F)F)cc1; COC(=O)[C]1C=C1c1ccc(C(F)(F)F)cc1 + [H]; 401.7
H: COC(=O)C1C=C1; COC(=O)[C]1C=C1 + [H]; 411.6
acetyl: COC(=O)C1C=C1C(C)=O; COC(=O)[C]1C=C1C(C)=O + [H]; 401.2
carbamoyl: COC(=O)C1C=C1C(N)=O; COC(=O)[C]1C=C1C(N)=O + [H]; 404.9
trifluoromethyl: COC(=O)C1C=C1C(F)(F)F; COC(=O)[C]1C=C1C(F)(F)F + [H]; 421.5
2-oxopropyl: COC(=O)C1C=C1CC(C)=O; COC(=O)[C]1C=C1CC(C)=O + [H]; 406.0
formyl: COC(=O)C1C=C1C=O; COC(=O)[C]1C=C1C=O + [H]; 393.7

**Deprotonation enthalpy**

substituent: molecule; product; deprotonation enthalpy (kJ/mol)
H: C#CCC(C)OC(C)=O; C#CCC(C)OC([CH2-])=O; 1538.9
cyanomethyl: C#CCC(CCC#N)OC(C)=O; C#CCC(CCC#N)OC([CH2-])=O; 1498.4
acetyl: C#CCC(CC(C)=O)OC(C)=O; C#CCC(CC(C)=O)OC([CH2-])=O; 1519.2
tert-butyl: C#CCC(CC(C)(C)C)OC(C)=O; C#CCC(CC(C)(C)C)OC([CH2-])=O; 1531.8
dimethylamino: C#CCC(CN(C)C)OC(C)=O; C#CCC(CN(C)C)OC([CH2-])=O; 1533.8
chloromethyl: C#CCC(CCCl)OC(C)=O; C#CCC(CCCl)OC([CH2-])=O; 1517.1

substituent: molecule; product; deprotonation enthalpy (kJ/mol)
ethyl: CCC(=O)CS(C)(=O)=O; CCC(=O)[CH-]S(C)(=O)=O; 1426.6
chloromethyl: CS(=O)(=O)CC(=O)CCl; CS(=O)(=O)[CH-]C(=O)CCl; 1389.9
phenyl: CS(=O)(=O)CC(=O)c1ccccc1; CS(=O)(=O)[CH-]C(=O)c1ccccc1; 1405.6
2-oxopropyl: CC(=O)CC(=O)CS(C)(=O)=O; CC(=O)CC(=O)[CH-]S(C)(=O)=O; 1391.3
carboxy: CS(=O)(=O)CC(=O)C(=O)O; CS(=O)(=O)[CH-]C(=O)C(=O)O; 1350.9
acetoxy: CC(=O)OC(=O)CS(C)(=O)=O; CC(=O)OC(=O)[CH-]S(C)(=O)=O; 1384.6
fluoro: CS(=O)(=O)CC(=O)F; CS(=O)(=O)[CH-]C(=O)F; 1381.0
H: CS(=O)(=O)CC=O; CS(=O)(=O)[CH-]C=O; 1398.2
propargyl: C#CCC(=O)CS(C)(=O)=O; C#CCC(=O)[CH-]S(C)(=O)=O; 1405.6
methoxy: COC(=O)CS(C)(=O)=O; COC(=O)[CH-]S(C)(=O)=O; 1429.8
dimethylamino: CN(C)C(=O)CS(C)(=O)=O; CN(C)C(=O)[CH-]S(C)(=O)=O; 1456.0
4-methylphenyl: Cc1ccc(C(=O)CS(C)(=O)=O)cc1; Cc1ccc(C(=O)[CH-]S(C)(=O)=O)cc1; 1409.9